# Deprotonation enthalpies (computed, gas phase, 298.15 K, ±0.03 eV)

## CC(=O)NCC=CC(=O)CC=O

ion formed: atom; deprotonation enthalpy (eV)
- CC(=O)NCC=CC(=O)[CH-]C=O: C; 14.057
- CC(=O)[N-]CC=CC(=O)CC=O: N; 15.021
- [CH2-]C(=O)NCC=CC(=O)CC=O: C; 15.875

## O=C(NC1Oc2cccnc2CC1C(F)F)C1CC1

- O=C([N-]C1Oc2cccnc2CC1C(F)F)C1CC1: N; 14.761
- O=C(NC1Oc2cccnc2CC1C(F)F)[C-]1CC1: C; 16.207